Bonds broken and formed, computed (gas phase, 298.15 K, bond dissociation enthalpies in kJ/mol, ±2 kJ/mol)

N#Cc1nnncc1F + [H][H] (hydrogen) -> C#N (hydrogen cyanide) + Fc1cnnnc1: ΔH -40.2 kJ/mol
  broken: C-C in N#Cc1nnncc1F 505.4, H-H in [H][H] (hydrogen) 435.4
  formed: C-H in C#N (hydrogen cyanide) 528.3, C-H in Fc1cnnnc1 452.7

N#Cc1nnsn1 + Br (hydrogen bromide) -> Brc1nnsn1 + C#N (hydrogen cyanide): ΔH 35.3 kJ/mol
  broken: C-C in N#Cc1nnsn1 541.3, Br-H in Br (hydrogen bromide) 364.7
  formed: C-Br in Brc1nnsn1 342.4, C-H in C#N (hydrogen cyanide) 528.3